Calculated positions (Å), relaxed positions (Å), forces (kcal/mol/Å, ±0.2) and work on the way back, half of force times distance (kcal/mol), distorted molecules. Atoms in the order of the SMILES, hydrogens last

C#C[C@H]1CC[C@@H]([S@](C)=O)C1

atom x y z x0 y0 z0 Fx Fy Fz work
C1 2.050 2.889 1.469 2.038 2.888 1.458 -28.2 -50.0 -50.1 0.5
C2 1.599 2.087 0.641 1.610 2.099 0.652 23.8 35.1 35.0 0.5
C3 1.101 1.105 -0.353 1.087 1.136 -0.309 -15.7 44.3 27.2 1.4
C4 1.859 -0.175 -0.384 1.834 -0.202 -0.341 -85.8 -39.1 58.2 2.9
C5 0.896 -1.061 -1.182 0.902 -1.084 -1.170 15.6 -41.1 -4.7 0.5
C6 -0.510 -0.624 -0.803 -0.524 -0.618 -0.793 -27.4 8.0 -5.0 0.2
S7 -1.328 -1.921 0.213 -1.306 -1.916 0.210 -2.6 -0.4 -38.9 0.0
C8 -2.884 -1.103 0.512 -2.874 -1.086 0.487 12.4 25.5 -29.8 0.7
O9 -0.605 -1.940 1.472 -0.601 -1.929 1.517 18.2 -2.6 38.2 0.9
C10 -0.377 0.703 -0.051 -0.355 0.697 -0.016 31.0 -27.9 39.5 1.1
H11 2.425 3.546 2.201 2.417 3.578 2.168 2.8 6.1 5.6 0.0
H12 1.141 1.591 -1.315 1.130 1.583 -1.308 -0.4 3.0 -12.1 -0.1
H13 2.786 -0.129 -0.752 2.834 -0.116 -0.762 80.6 7.1 -35.9 2.2
H14 1.912 -0.567 0.663 1.910 -0.586 0.676 0.4 6.2 -17.3 -0.2
H15 1.077 -0.926 -2.254 1.067 -0.911 -2.234 -4.2 1.4 3.0 0.1
H16 1.024 -2.168 -0.990 1.054 -2.146 -0.982 1.7 26.3 -2.9 0.3
H17 -1.156 -0.513 -1.678 -1.159 -0.514 -1.674 1.4 -2.4 -0.7 0.0
H18 -3.442 -1.755 1.120 -3.463 -1.743 1.122 -17.1 -16.5 17.8 0.1
H19 -3.379 -0.951 -0.462 -3.379 -0.936 -0.465 2.1 -1.4 9.7 0.0
H20 -2.697 -0.148 1.003 -2.697 -0.140 0.995 -2.1 -1.9 1.3 0.0
H21 -1.107 1.447 -0.283 -1.090 1.451 -0.289 -8.0 10.6 -6.5 0.0
H22 -0.430 0.469 1.070 -0.436 0.497 1.055 1.5 9.5 -31.5 0.4

Sum of the work: 11.3 kcal/mol. Energy above the relaxed shape: 11.0 kcal/mol

C[C@H](C=O)Cc1ccco1

atom x y z x0 y0 z0 Fx Fy Fz work
C1 -0.233 -0.088 1.996 -0.235 -0.120 2.020 -7.2 -18.9 28.1 0.6
C2 -0.819 0.945 1.123 -0.849 0.934 1.103 -30.2 0.9 -31.1 0.8
C3 -2.194 0.473 0.629 -2.191 0.457 0.602 20.0 9.4 -42.0 0.5
O4 -2.591 0.554 -0.526 -2.580 0.553 -0.536 8.5 0.5 28.1 -0.1
C5 0.089 1.369 -0.031 0.066 1.363 -0.046 -48.1 -21.8 -24.9 0.8
C6 0.636 0.230 -0.805 0.629 0.221 -0.815 -20.6 -17.0 -40.9 0.4
C7 0.150 -0.527 -1.874 0.174 -0.534 -1.847 42.0 5.7 36.6 1.0
C8 1.157 -1.525 -2.138 1.183 -1.519 -2.106 3.8 32.8 42.2 0.8
C9 2.138 -1.307 -1.205 2.171 -1.289 -1.210 21.4 -15.9 -21.4 0.3
O10 1.853 -0.231 -0.462 1.855 -0.232 -0.412 5.3 5.4 25.4 0.6
H11 0.680 0.239 2.419 0.696 0.244 2.450 21.9 10.6 12.5 0.4
H12 -0.886 -0.395 2.816 -0.914 -0.369 2.836 -2.9 7.6 1.2 0.2
H13 -0.009 -0.993 1.502 -0.013 -1.033 1.467 5.7 -22.6 -22.0 0.8
H14 -1.059 1.790 1.739 -1.078 1.819 1.710 -0.9 18.6 7.6 0.2
H15 -2.798 0.009 1.384 -2.838 0.000 1.375 -16.0 -8.4 16.3 0.3
H16 0.848 1.943 0.344 0.895 1.946 0.357 49.5 30.6 22.6 1.4
H17 -0.461 2.014 -0.724 -0.496 2.002 -0.725 -2.0 -4.3 3.8 0.1
H18 -0.773 -0.403 -2.349 -0.767 -0.401 -2.348 -23.6 4.5 -11.6 -0.1
H19 1.170 -2.271 -2.860 1.172 -2.287 -2.857 -2.6 -24.9 -24.6 0.2
H20 3.134 -1.751 -1.012 3.121 -1.753 -1.021 -23.9 7.3 -6.1 0.2

Sum of the work: 9.2 kcal/mol. Energy above the relaxed shape: 9.0 kcal/mol

CSC1=CCC[C@H]1c1ccc([N+](=O)[O-])cc1

atom x y z x0 y0 z0 Fx Fy Fz work
C1 -3.317 -0.364 0.583 -3.306 -0.358 0.581 12.7 13.5 -11.7 0.1
S2 -2.432 0.906 1.518 -2.449 0.927 1.510 -9.6 -4.0 8.5 0.0
C3 -1.397 1.567 0.309 -1.387 1.589 0.289 17.1 27.9 -8.4 0.5
C4 -0.898 2.829 0.337 -0.897 2.835 0.311 10.7 -6.4 -21.5 0.3
C5 0.181 3.046 -0.772 0.157 3.040 -0.739 -23.4 -11.2 28.4 0.8
C6 -0.040 1.835 -1.668 -0.039 1.826 -1.661 -27.5 -1.1 23.7 0.1
C7 -0.764 0.757 -0.783 -0.751 0.751 -0.800 0.2 -17.2 -23.2 0.3
C8 0.206 -0.299 -0.258 0.193 -0.298 -0.259 -19.6 22.2 3.5 0.1
C9 1.000 -0.083 0.853 1.003 -0.043 0.849 -24.9 72.8 9.3 1.4
C10 1.879 -0.995 1.294 1.905 -0.995 1.305 26.5 -10.6 22.7 0.5
C11 1.988 -2.188 0.668 1.979 -2.210 0.642 -14.8 -55.1 -53.8 1.4
N12 2.942 -3.211 1.126 2.927 -3.223 1.118 -16.0 -32.6 -33.5 0.4
O13 2.965 -4.318 0.525 2.961 -4.291 0.525 -2.0 40.0 19.7 0.5
O14 3.640 -2.923 2.059 3.629 -2.936 2.078 19.2 3.1 22.3 0.1
C15 1.205 -2.508 -0.462 1.183 -2.503 -0.454 -5.5 31.0 19.0 0.2
C16 0.296 -1.505 -0.882 0.291 -1.536 -0.896 15.7 -53.8 -26.9 1.0
H17 -4.016 -0.801 1.253 -4.025 -0.795 1.270 -14.7 -5.8 12.0 0.2
H18 -2.622 -1.129 0.275 -2.617 -1.133 0.257 3.6 -5.5 -4.6 0.1
H19 -3.827 0.069 -0.281 -3.839 0.060 -0.269 0.6 -2.3 4.4 0.0
H20 -1.206 3.589 1.040 -1.186 3.590 1.029 1.6 0.1 1.0 0.0
H21 1.176 3.065 -0.352 1.155 3.053 -0.289 7.6 -3.6 7.9 0.2
H22 0.094 3.973 -1.306 0.041 3.982 -1.274 -8.2 10.9 -4.7 0.2
H23 -0.695 2.108 -2.473 -0.699 2.103 -2.482 -8.2 2.2 -9.7 0.1
H24 0.855 1.470 -2.073 0.890 1.454 -2.087 28.4 -14.3 -14.0 0.7
H25 -1.532 0.210 -1.406 -1.506 0.236 -1.397 17.1 13.4 14.7 0.5
H26 0.919 0.908 1.376 0.917 0.901 1.367 1.7 -25.9 -11.6 0.1
H27 2.519 -0.827 2.116 2.537 -0.815 2.160 10.4 7.8 19.0 0.6
H28 1.285 -3.465 -0.951 1.268 -3.465 -0.934 0.9 0.9 0.3 0.0
H29 -0.294 -1.722 -1.776 -0.338 -1.745 -1.751 0.6 3.7 7.5 0.0

Sum of the work: 10.2 kcal/mol. Energy above the relaxed shape: 10.1 kcal/mol

C#C[C@@H]1CC[C@@H](CC)CC1

atom x y z x0 y0 z0 Fx Fy Fz work
C1 -0.907 -4.026 -1.280 -0.937 -3.978 -1.311 20.2 41.3 14.6 0.5
C2 -0.266 -3.037 -0.922 -0.263 -3.039 -0.965 -8.6 -40.9 -29.0 0.7
C3 0.575 -1.885 -0.565 0.521 -1.878 -0.541 -47.7 23.4 22.9 1.6
C4 0.188 -1.543 0.910 0.155 -1.479 0.905 -47.8 62.4 -29.1 2.9
C5 0.364 0.045 1.142 0.443 -0.002 1.136 76.0 -68.1 11.0 4.6
C6 -0.548 0.834 0.310 -0.503 0.876 0.301 -15.4 59.2 -28.8 1.0
C7 0.086 2.255 -0.013 0.084 2.264 0.060 -1.2 -2.9 29.3 1.1
C8 0.442 3.042 1.283 0.404 3.024 1.340 -45.3 -79.7 5.7 1.7
C9 -0.874 0.199 -1.074 -0.843 0.180 -1.031 63.8 -26.8 72.7 2.8
C10 0.329 -0.633 -1.466 0.316 -0.686 -1.504 -119.5 -111.4 -54.2 4.8
H11 -1.544 -4.824 -1.587 -1.521 -4.809 -1.618 3.5 1.9 2.4 0.0
H12 1.607 -2.105 -0.557 1.576 -2.162 -0.566 26.3 -13.0 -8.1 0.0
H13 0.757 -2.140 1.571 0.702 -2.109 1.606 4.7 -12.1 21.0 0.1
H14 -0.934 -1.695 0.962 -0.906 -1.668 1.073 30.3 -7.7 11.4 1.0
H15 1.441 0.226 0.772 1.481 0.213 0.861 -28.7 0.5 18.4 0.2
H16 0.345 0.245 2.241 0.349 0.242 2.195 -2.9 2.3 -22.6 0.5
H17 -1.466 0.968 0.894 -1.432 1.000 0.867 -2.6 6.2 -6.8 0.1
H18 0.960 2.121 -0.678 0.991 2.164 -0.545 -6.6 -0.4 9.0 0.5
H19 -0.637 2.844 -0.543 -0.623 2.845 -0.537 -10.3 3.7 -11.9 -0.1
H20 -0.460 3.079 1.920 -0.487 3.119 1.964 3.0 -1.8 -6.6 -0.2
H21 0.746 4.010 1.214 0.764 4.028 1.121 27.5 60.3 -17.4 1.6
H22 1.131 2.444 1.846 1.168 2.518 1.929 15.6 0.7 8.0 0.6
H23 -1.667 -0.447 -0.928 -1.726 -0.452 -0.917 -42.8 -30.4 -2.2 1.3
H24 -1.094 0.909 -1.774 -1.093 0.930 -1.783 -14.5 43.2 -40.5 0.6
H25 1.162 -0.158 -1.572 1.229 -0.089 -1.531 114.6 76.6 -6.1 6.4
H26 0.122 -1.049 -2.535 0.148 -1.056 -2.514 8.3 13.4 36.9 0.4

Sum of the work: 34.7 kcal/mol. Energy above the relaxed shape: 34.2 kcal/mol

C#CC(=O)/C=C/[C@H](O)c1ccncc1

atom x y z x0 y0 z0 Fx Fy Fz work
C1 0.089 4.252 -0.191 0.089 4.252 -0.191 -0.1 -0.3 -0.3 0.0
C2 -0.220 3.486 -1.069 -0.220 3.486 -1.069 -0.5 -1.3 -0.4 0.0
C3 -0.600 2.565 -2.135 -0.600 2.565 -2.135 1.4 4.3 2.4 0.0
O4 -0.661 2.940 -3.289 -0.661 2.940 -3.289 -0.2 -2.3 2.7 0.0
C5 -0.908 1.173 -1.756 -0.908 1.173 -1.756 -9.3 3.4 -74.6 0.0
C6 -0.880 0.653 -0.583 -0.853 0.719 -0.501 32.5 60.8 131.2 7.8
C7 -1.168 -0.695 -0.113 -1.168 -0.695 -0.113 -10.1 -30.8 -11.6 0.0
O8 -2.211 -0.719 0.848 -2.211 -0.719 0.848 2.9 3.5 -1.0 0.0
C9 0.053 -1.340 0.495 0.053 -1.340 0.495 0.8 2.6 -0.1 0.0
C10 1.095 -1.765 -0.323 1.095 -1.765 -0.323 -0.5 0.6 -0.7 0.0
C11 2.229 -2.308 0.263 2.229 -2.308 0.263 0.3 -0.3 -0.3 0.0
N12 2.387 -2.449 1.582 2.387 -2.449 1.582 -0.3 -0.1 0.5 0.0
C13 1.379 -2.041 2.354 1.379 -2.041 2.354 0.0 -0.3 -0.4 0.0
C14 0.200 -1.484 1.868 0.200 -1.484 1.868 -0.1 -0.1 -0.5 0.0
H15 0.365 4.941 0.568 0.365 4.941 0.568 0.2 0.3 0.3 0.0
H16 -1.186 0.534 -2.585 -1.186 0.534 -2.585 0.0 3.3 -7.6 0.0
H17 -0.574 1.381 0.312 -0.574 1.381 0.312 -14.7 -34.7 -42.4 0.0
H18 -1.455 -1.260 -1.006 -1.455 -1.260 -1.006 -1.8 -9.2 2.0 0.0
H19 -2.967 -0.260 0.476 -2.967 -0.260 0.476 -0.6 0.3 0.0 0.0
H20 1.029 -1.674 -1.400 1.029 -1.674 -1.400 0.2 -0.1 0.4 0.0
H21 3.050 -2.649 -0.354 3.050 -2.649 -0.354 0.1 0.1 0.1 0.0
H22 1.518 -2.164 3.420 1.518 -2.164 3.420 0.1 0.0 0.1 0.0
H23 -0.587 -1.181 2.540 -0.587 -1.181 2.540 -0.2 0.3 0.2 0.0

Sum of the work: 7.8 kcal/mol. Energy above the relaxed shape: 8.3 kcal/mol